Computed bonds broken and formed (isolated molecules, 298.15 K, bond dissociation enthalpies in kJ/mol, from a machine-learned potential, ±2 kJ/mol)

CC(C)(C)C=CCC=O + bromine (BrBr) -> CC(C)(C)C=CCBr + O=CBr: ΔH -42 kJ/mol
  broken: C-C in CC(C)(C)C=CCC=O 289, Br-Br in bromine (BrBr) 192
  formed: C-Br in CC(C)(C)C=CCBr 240, C-Br in O=CBr 283